Isomers, calculated (isolated molecules, 298.15 K):

C13H22N2O (±0.03 eV):

isomer	ΔH relative to the lowest isomer listed (eV)
N[C@]12C[C@H]3C[C@H](C=O)CC[C@H]3[C@H]1CCCN2	0.000
CC(=O)N[C@H]1CCC[C@H]2CNC[C@H]3CC[C@@]231	0.060
CC(C)[C@H]1CCC[C@@]2(C#N)NCOCC[C@@H]12	0.471
CC(=O)[C@H]1NCC[C@H]2CCCC[C@@]23CN[C@@H]13	0.809
C#C[C@H]1C[C@H]2[C@@H](CC[C@H]2NN)C[C@H]1CCO	2.679

C4H7BN2O4 (±0.009 eV):

isomer	ΔH relative to the lowest isomer listed (eV)
NC(=O)CC(=O)/N=C/B(O)O	0.000
NC(=O)CC(=O)/N=C\B(O)O	0.041

C9H14O4 (±0.02 eV):

isomer	ΔH relative to the lowest isomer listed (eV)
CC(C)(C)[C@H]1C[C@@H](C(=O)O)C(=O)O1	0.000
COC(=O)[C@H]1C[C@H](C(C)C)C(=O)O1	0.668
CC(=O)O[C@H](CC(=O)O)C1CCC1	0.938
CC(=O)O[C@H](CC(=O)O)CC1CC1	1.018
C=C[C@H](CC)OC(=O)CC(=O)OC	1.364
COC(=O)[C@H]1CCC(=O)[C@@H](OC)C1	1.429
COC[C@H]1CC[C@H](C(=O)OC)C1=O	1.572
CC(C)CC(=O)OC(=O)C[C@H]1CO1	1.877
COCC(=O)OC(=O)CC1CCC1	2.214
COC(CO)(Cc1ccco1)OC	2.787
COCC(OC)(OC)c1ccco1	3.356
C#CCC(COC(C)=O)(OC)OC	3.390

C9H14F3NO (±0.03 eV):

isomer	ΔH relative to the lowest isomer listed (eV)
CC(=O)N[C@@H]1CC[C@@H](C(F)(F)F)CC1	0.000
CC(=O)N[C@H]1CCC[C@@H](C(F)(F)F)C1	0.003
CC(=O)N[C@H]1CCCC[C@@H]1C(F)(F)F	0.099
CC(=O)[C@H]1CC[C@H](N)C[C@@H]1C(F)(F)F	0.606
C=C[C@H](CN)C[C@@H](C=C)OC(F)(F)F	2.384